A relaxed molecule: calculated positions (Å); atoms in no particular order

Positions:
O1 1.390 1.134 2.696
H2 -4.479 -1.675 0.229
C3 1.851 -0.211 0.529
H4 2.910 -0.204 0.775
C5 2.021 2.571 0.598
O6 1.742 -0.148 -0.873
C7 0.613 -0.598 -1.486
B8 -2.632 -1.301 -0.196
H9 -1.717 0.171 0.750
H10 3.049 2.520 0.944
H11 1.357 -1.072 0.973
H12 1.538 3.476 0.957
H13 1.956 2.508 -0.485
H14 -1.361 -2.791 -1.280
C15 -1.448 -1.711 -1.169
O16 -0.241 1.347 0.828
O17 -3.786 -2.003 -0.349
O18 -2.553 -0.312 0.717
H19 -1.591 -1.288 -2.163
O20 0.451 -0.419 -2.654
O21 -0.187 -1.227 -0.637
S22 1.115 1.234 1.296

Bonds of each atom but hydrogen, with their lengths:
O1: S22 1.430
C3: H4 1.087, O6 1.408, H11 1.087, S22 1.794
C5: H10 1.086, H12 1.087, H13 1.087, S22 1.759
O6: C3 1.408, C7 1.361
C7: O6 1.361, O20 1.193, O21 1.325
B8: C15 1.586, O17 1.359, O18 1.348
C15: B8 1.586, H14 1.089, H19 1.090, O21 1.452
O16: S22 1.439
O17: H2 0.960, B8 1.359
O18: B8 1.348, H9 0.966
O20: C7 1.193
O21: C7 1.325, C15 1.452
S22: O1 1.430, C3 1.794, C5 1.759, O16 1.439

Double bonds: O1=S22, C7=O20, O16=S22

SMILES: CS(=O)(=O)COC(=O)OCB(O)O

Atoms in the order of the SMILES: C5, S22, O16, O1, C3, O6, C7, O20, O21, C15, B8, O17, O18